Effects of one substituent (calculated, gas phase, 298.15 K, from a machine-learned potential, ±2 kJ/mol):

Addition of bromine to the C=C bond with BrBr:

substituent: molecule | product | reaction enthalpy (kJ/mol)
H: C1=C(c2cccs2)C1 | BrC1CC1(Br)c1cccs1 | -183
amino: NC1C=C1c1cccs1 | NC1C(Br)C1(Br)c1cccs1 | -172
tert-butyl: CC(C)(C)C1C=C1c1cccs1 | CC(C)(C)C1C(Br)C1(Br)c1cccs1 | -169
4-pyridyl: C1=C(c2cccs2)C1c1ccncc1 | BrC1C(c2ccncc2)C1(Br)c1cccs1 | -166
methylsulfonyl: CS(=O)(=O)C1C=C1c1cccs1 | CS(=O)(=O)C1C(Br)C1(Br)c1cccs1 | -151

Bond dissociation enthalpy:

substituent: molecule | product | bond dissociation enthalpy (kJ/mol)
carbamoyl: NC(=O)CNC(=O)NCc1ccccc1 | NC(=O)[CH]NC(=O)NCc1ccccc1 + [H] | 353
mercapto: O=C(NCS)NCc1ccccc1 | O=C(N[CH]S)NCc1ccccc1 + [H] | 386
amino: NCNC(=O)NCc1ccccc1 | N[CH]NC(=O)NCc1ccccc1 + [H] | 386
isopropyl: CC(C)CNC(=O)NCc1ccccc1 | CC(C)[CH]NC(=O)NCc1ccccc1 + [H] | 397
methoxy: COCNC(=O)NCc1ccccc1 | CO[CH]NC(=O)NCc1ccccc1 + [H] | 398

Hydrolysis of the C(=O)-O bond with O:

substituent: molecule | product | reaction enthalpy (kJ/mol)
acetyl: CC(=O)COC(=O)COS(C)(=O)=O | CC(=O)CO + CS(=O)(=O)OCC(=O)O | 6
ethynyl: C#CCOC(=O)COS(C)(=O)=O | C#CCO + CS(=O)(=O)OCC(=O)O | 14
vinyl: C=CCOC(=O)COS(C)(=O)=O | C=CCO + CS(=O)(=O)OCC(=O)O | 20
H: COC(=O)COS(C)(=O)=O | CO + CS(=O)(=O)OCC(=O)O | 23
benzyl: CS(=O)(=O)OCC(=O)OCCc1ccccc1 | CS(=O)(=O)OCC(=O)O + OCCc1ccccc1 | 23